Bond strengths (calculated, isolated molecules, 298.15 K, ±2 kJ/mol)

**CN(C)c1cc(C=O)n[nH]1**

bond	radicals formed	bond dissociation enthalpy (kJ/mol)
C-N	[CH3] + C[N]c1cc(C=O)n[nH]1	280
C-N	C[N]C + O=Cc1c[c][nH]n1	428
C-C	CN(C)c1c[c]n[nH]1 + [CH]=O	435
C-H	[CH2]N(C)c1cc(C=O)n[nH]1 + [H]	383
C-H	CN(C)c1[c]c(C=O)n[nH]1 + [H]	510
C-H	CN(C)c1cc([C]=O)n[nH]1 + [H]	386
N-H	CN(C)C1=CC(C=O)=N[N]1 + [H]	365

**CN(C)c1cc(CN)[nH]n1**

bond	radicals formed	bond dissociation enthalpy (kJ/mol)
C-N	[CH3] + C[N]c1cc(CN)[nH]n1	295
C-N	C[N]C + NCc1c[c]n[nH]1	423
C-C	CN(C)c1c[c][nH]n1 + [CH2]N	434
C-N	[CH2]c1cc(N(C)C)n[nH]1 + [NH2]	309
C-H	[CH2]N(C)c1cc(CN)[nH]n1 + [H]	381
C-H	CN(C)c1[c]c(CN)[nH]n1 + [H]	501
C-H	CN(C)c1cc([CH]N)[nH]n1 + [H]	349
N-H	CN(C)c1cc(C[NH])[nH]n1 + [H]	419
N-H	CN(C)C1=N[N]C(CN)=C1 + [H]	373

**CN(C)c1cc(Cc2ccccc2)[nH]n1**

bond	radicals formed	bond dissociation enthalpy (kJ/mol)
C-N	[CH3] + C[N]c1cc(Cc2ccccc2)[nH]n1	296
C-N	C[N]C + [c]1cc(Cc2ccccc2)[nH]n1	423
C-C	CN(C)c1c[c][nH]n1 + [CH2]c1ccccc1	411
C-C	[CH2]c1cc(N(C)C)n[nH]1 + [c]1ccccc1	379
C-H	[CH2]N(C)c1cc(Cc2ccccc2)[nH]n1 + [H]	381
C-H	CN(C)c1[c]c(Cc2ccccc2)[nH]n1 + [H]	501
C-H	CN(C)c1cc([CH]c2ccccc2)[nH]n1 + [H]	342
C-H	CN(C)c1cc(Cc2[c]cccc2)[nH]n1 + [H]	472
C-H	CN(C)c1cc(Cc2c[c]ccc2)[nH]n1 + [H]	471
C-H	CN(C)c1cc(Cc2cc[c]cc2)[nH]n1 + [H]	473
N-H	CN(C)C1=N[N]C(Cc2ccccc2)=C1 + [H]	369

**CN(C)c1cc(Cc2ccccc2)n[nH]1**

bond	radicals formed	bond dissociation enthalpy (kJ/mol)
C-N	[CH3] + C[N]c1cc(Cc2ccccc2)n[nH]1	274
C-N	C[N]C + [c]1cc(Cc2ccccc2)n[nH]1	424
C-C	CN(C)c1c[c]n[nH]1 + [CH2]c1ccccc1	403
C-C	[CH2]c1cc(N(C)C)[nH]n1 + [c]1ccccc1	388
C-H	[CH2]N(C)c1cc(Cc2ccccc2)n[nH]1 + [H]	382
C-H	CN(C)c1[c]c(Cc2ccccc2)n[nH]1 + [H]	504
C-H	CN(C)c1cc([CH]c2ccccc2)n[nH]1 + [H]	347
C-H	CN(C)c1cc(Cc2[c]cccc2)n[nH]1 + [H]	471
C-H	CN(C)c1cc(Cc2c[c]ccc2)n[nH]1 + [H]	470
C-H	CN(C)c1cc(Cc2cc[c]cc2)n[nH]1 + [H]	472
N-H	CN(C)C1=CC(Cc2ccccc2)=N[N]1 + [H]	361

**CN(C)c1cc(O)[nH]n1**

bond	radicals formed	bond dissociation enthalpy (kJ/mol)
C-N	[CH3] + C[N]c1cc(O)[nH]n1	296
C-N	C[N]C + Oc1c[c]n[nH]1	424
C-O	CN(C)c1c[c][nH]n1 + [OH]	484
C-H	[CH2]N(C)c1cc(O)[nH]n1 + [H]	381
C-H	CN(C)c1[c]c(O)[nH]n1 + [H]	503
O-H	CN(C)c1cc([O])[nH]n1 + [H]	305
N-H	CN(C)C1=N[N]C(O)=C1 + [H]	344

**CN(C)c1cc(S(C)(=O)=O)n[nH]1**

bond	radicals formed	bond dissociation enthalpy (kJ/mol)
C-N	[CH3] + C[N]c1cc(S(C)(=O)=O)n[nH]1	281
C-N	C[N]C + CS(=O)(=O)c1c[c][nH]n1	431
C-S	CN(C)c1c[c]n[nH]1 + C[S](=O)=O	356
C-S	CN(C)c1cc([S](=O)=O)n[nH]1 + [CH3]	305
C-H	[CH2]N(C)c1cc(S(C)(=O)=O)n[nH]1 + [H]	384
C-H	CN(C)c1[c]c(S(C)(=O)=O)n[nH]1 + [H]	513
C-H	[CH2]S(=O)(=O)c1cc(N(C)C)[nH]n1 + [H]	438
N-H	CN(C)C1=CC(S(C)(=O)=O)=N[N]1 + [H]	362